## Tautomers (calculated, gas phase, 298.15 K, from a machine-learned potential, ±1.9 kJ/mol)

{"tautomer_a": "NCC(=O)NCCC(=O)O", "tautomer_b": "N=CC(O)NCCC(=O)O", "delta_h_a_to_b_kj_per_mol": 102.2, "delta_g_a_to_b_kj_per_mol": 104.6, "b_at_equilibrium": "<1"}
{"tautomer_a": "NCC(=O)NCCC(=O)O", "tautomer_b": "NCC(O)=NCC=C(O)O", "delta_h_a_to_b_kj_per_mol": 144.9, "delta_g_a_to_b_kj_per_mol": 146.4, "b_at_equilibrium": "<1"}
{"tautomer_a": "NCC(=O)NCCC(=O)O", "tautomer_b": "NC=C(O)NCCC(=O)O", "delta_h_a_to_b_kj_per_mol": 105.9, "delta_g_a_to_b_kj_per_mol": 109.1, "b_at_equilibrium": "<1"}
{"tautomer_a": "NCC(=O)NCCC(=O)O", "tautomer_b": "NCC(=O)NCC=C(O)O", "delta_h_a_to_b_kj_per_mol": 76.5, "delta_g_a_to_b_kj_per_mol": 81.2, "b_at_equilibrium": "<1"}